# Calculated bonds broken and formed (isolated molecules, 298.15 K, bond dissociation enthalpies in kcal/mol, ±0.4 kcal/mol)

CC(CS)CS + Cl → SCCl + CCCS; broken C-C in CC(CS)CS 81.6, Cl-H in Cl 103.0; formed C-Cl in SCCl 76.0, C-H in CCCS 97.6; ΔH 184.6 - 173.6 = 11.0 kcal/mol